Proton affinities, computed (gas phase, 298.15 K, ±0.7 kcal/mol)

**COC1C(C)CC1C(=O)Nc1cc(CO)c2conc2c1**

ion formed: atom, proton affinity (kcal/mol)
- COC1C(C)CC1C(=O)Nc1cc(CO)c2co[nH+]c2c1: N, 226.8
- COC1C(C)CC1C(=[OH+])Nc1cc(CO)c2conc2c1: O, 222.6

**COC1C(C)CCCCC1OC(F)(F)F**

- C[OH+]C1C(C)CCCCC1OC(F)(F)F: O, 199.0